Reaction energies (calculated, gas phase, 298.15 K, from a machine-learned potential, ±0.03 eV):

| reaction | ΔH (eV) |
| --- | --- |
| O=C(O)N1CC([N+](=O)[O-])CC1=O + chlorine (ClCl) -> O=C(O)N1CC([N+](=O)[O-])C(Cl)C1=O + hydrogen chloride (Cl) | -1.016 |
| O=C(Cc1ccco1)C1CCC2CCNCC2C1 + hydrogen cyanide (C#N) -> N#CC(O)(Cc1ccco1)C1CCC2CCNCC2C1 | -0.492 |
| O=C(O)C=CC(F)(F)F -> C=CC(F)(F)F + carbon dioxide (O=C=O) | -0.300 |